Calculated deprotonation enthalpies (gas phase, 298.15 K, ±0.02 eV):

N#CCNc1cccc(Br)c1

| ion formed | atom | deprotonation enthalpy (eV) |
| --- | --- | --- |
| N#CC[N-]c1cccc(Br)c1 | N | 14.885 |
| N#C[CH-]Nc1cccc(Br)c1 | C | 15.523 |

N#CCNc1cccc(C(=O)O)c1

| ion formed | atom | deprotonation enthalpy (eV) |
| --- | --- | --- |
| N#CCNc1cccc(C(=O)[O-])c1 | O | 14.562 |
| N#CC[N-]c1cccc(C(=O)O)c1 | N | 14.935 |
| N#C[CH-]Nc1cccc(C(=O)O)c1 | C | 15.535 |

N#CCNc1cccc(C(F)(F)F)c1

| ion formed | atom | deprotonation enthalpy (eV) |
| --- | --- | --- |
| N#CC[N-]c1cccc(C(F)(F)F)c1 | N | 14.826 |
| N#C[CH-]Nc1cccc(C(F)(F)F)c1 | C | 15.453 |